Bonds broken and formed, calculated (gas phase, 298.15 K, bond dissociation enthalpies in kJ/mol, machine-learned potential, ±2 kJ/mol)

SC=CCC1CC1 + ClCl (chlorine) → ClC1CC1 (chlorocyclopropane) + SC=CCCl: ΔH -80.4 kJ/mol
  broken: C-C in SC=CCC1CC1 340.4, Cl-Cl in ClCl (chlorine) 242.0
  formed: C-Cl in ClC1CC1 (chlorocyclopropane) 383.8, C-Cl in SC=CCCl 279.0